## Calculated conformers (isolated molecules, atoms numbered as in the SMILES, hydrogens last, ±0.4 kJ/mol)

### O=C(Nc1ccc2cnc(NO)nc2c1)[C@H]1NC[C@H](F)[C@@H]1O

| conformer | shape | ΔE (kJ/mol) |
| --- | --- | --- |
| 1 | O1-C2-N3-C4 0°; C2-N3-C4-C5 179°; N9-C10-N11-O12 -166°; C10-N11-O12-H28 -10°; O1-C2-C16-N17 -176°; hydrogen bond N3-H···N17 2.11 Å; hydrogen bond O12-H···N13 1.94 Å; hydrogen bond O22-H···O1 2.28 Å | 0.0 |
| 2 | O1-C2-N3-C4 1°; C2-N3-C4-C5 -3°; N9-C10-N11-O12 -166°; C10-N11-O12-H28 -10°; O1-C2-C16-N17 -166°; hydrogen bond N3-H···N17 2.04 Å; hydrogen bond O12-H···N13 1.94 Å | 2.8 |
| 3 | O1-C2-N3-C4 -1°; C2-N3-C4-C5 180°; N9-C10-N11-O12 -166°; C10-N11-O12-H28 -10°; O1-C2-C16-N17 -158°; hydrogen bond N3-H···N17 2.08 Å; hydrogen bond O12-H···N13 1.94 Å | 3.0 |
| 4 | O1-C2-N3-C4 -3°; C2-N3-C4-C5 -174°; N9-C10-N11-O12 -166°; C10-N11-O12-H28 -10°; O1-C2-C16-N17 -2°; hydrogen bond N3-H···O22 2.27 Å; hydrogen bond O12-H···N13 1.94 Å; hydrogen bond N17-H···O1 2.20 Å | 5.0 |

### O=C(Nc1ccc2cnc(NO)nc2c1)[C@H]1NC[C@@H](F)[C@@H]1O

| conformer | shape | ΔE (kJ/mol) |
| --- | --- | --- |
| 1 | O1-C2-N3-C4 1°; C2-N3-C4-C5 0°; N9-C10-N11-O12 166°; C10-N11-O12-H28 10°; O1-C2-C16-N17 -179°; hydrogen bond N3-H···N17 2.07 Å; hydrogen bond O12-H···N13 1.94 Å | 0.0 |
| 2 | O1-C2-N3-C4 2°; C2-N3-C4-C5 177°; N9-C10-N11-O12 -165°; C10-N11-O12-H28 -10°; O1-C2-C16-N17 -180°; hydrogen bond N3-H···N17 2.08 Å; hydrogen bond O12-H···N13 1.94 Å | 0.5 |
| 3 | O1-C2-N3-C4 0°; C2-N3-C4-C5 0°; N9-C10-N11-O12 -166°; C10-N11-O12-H28 -10°; O1-C2-C16-N17 -175°; hydrogen bond N3-H···N17 2.09 Å; hydrogen bond O12-H···N13 1.94 Å | 3.6 |
| 4 | O1-C2-N3-C4 -2°; C2-N3-C4-C5 9°; N9-C10-N11-O12 -165°; C10-N11-O12-H28 -10°; O1-C2-C16-N17 -155°; hydrogen bond O12-H···N13 1.95 Å | 7.3 |